Computed vibrations (isolated molecules, harmonic):

**CC[C@H]1[C@H]2CC[C@H]2S[C@H]1NCC(F)F, C10H17F2NS**

Frequencies (harmonic, cm-1): 37, 43, 74, 91, 100, 123, 165, 185, 210, 244, 263, 285, 316, 395, 406, 446, 456, 513, 521, 576, 657, 669, 724, 753, 769, 798, 822, 836, 895, 916, 947, 971, 974, 1004, 1023, 1039, 1073, 1088, 1096, 1121, 1135, 1149, 1166, 1174, 1176, 1198, 1215, 1240, 1250, 1253, 1260, 1271, 1285, 1297, 1318, 1330, 1337, 1373, 1382, 1394, 1404, 1413, 1453, 1485, 1488, 1500, 1505, 1507, 1516, 1526, 3009, 3025, 3034, 3034, 3065, 3073, 3074, 3081, 3085, 3087, 3107, 3110, 3115, 3116, 3118, 3132, 3538
Zero-point energy: 166.4 kcal/mol
Entropy at 298.15 K (vibrations below 60 cm^-1 counted as 60): 501.3 J/(mol K)
Rotational constants (GHz): 0.770, 0.408, 0.350

**CC(=O)O[C@H](CP(C)C)c1ccc(F)cc1, C12H16FO2P**

Frequencies (harmonic, cm-1): 31, 42, 49, 54, 63, 84, 86, 136, 174, 197, 202, 212, 230, 240, 284, 287, 317, 355, 411, 420, 454, 482, 551, 562, 610, 640, 672, 684, 716, 728, 744, 762, 818, 831, 838, 853, 860, 900, 932, 947, 958, 970, 977, 991, 1034, 1056, 1072, 1085, 1110, 1174, 1176, 1220, 1251, 1266, 1277, 1317, 1318, 1322, 1332, 1355, 1393, 1411, 1454, 1461, 1467, 1469, 1477, 1480, 1483, 1488, 1553, 1646, 1660, 1800, 3021, 3025, 3025, 3065, 3080, 3097, 3108, 3112, 3128, 3133, 3141, 3181, 3185, 3193, 3215, 3217
Zero-point energy: 161.4 kcal/mol
Entropy at 298.15 K (vibrations below 60 cm^-1 counted as 60): 567.0 J/(mol K)
Rotational constants (GHz): 0.441, 0.413, 0.244

**C#C[C@H]1NC[C@H](C(=O)OC)CC[C@H]1O, C10H15NO3**

Frequencies (harmonic, cm-1): 34, 42, 101, 106, 121, 153, 158, 194, 235, 265, 275, 286, 312, 346, 364, 385, 405, 418, 522, 529, 620, 633, 644, 669, 694, 738, 767, 846, 852, 882, 913, 962, 998, 1012, 1046, 1066, 1086, 1090, 1146, 1166, 1185, 1190, 1212, 1218, 1232, 1246, 1274, 1307, 1318, 1337, 1352, 1375, 1382, 1393, 1410, 1427, 1432, 1478, 1486, 1491, 1496, 1506, 1509, 1518, 1790, 2156, 2987, 3018, 3047, 3064, 3065, 3070, 3078, 3093, 3099, 3104, 3147, 3179, 3457, 3564, 3799
Zero-point energy: 153.8 kcal/mol
Entropy at 298.15 K (vibrations below 60 cm^-1 counted as 60): 494.5 J/(mol K)
Rotational constants (GHz): 1.282, 0.394, 0.379